Computed electron affinities of radicals (gas phase, 298.15 K, machine-learned potential, ±0.02 eV):

| radical | anion | electron affinity (eV) |
| --- | --- | --- |
| C1CC2C[N]C2C1 | C1CC2C[N-]C2C1 | 0.666 |
| C1CC2C[N]C2CCN1 | C1CC2C[N-]C2CCN1 | 0.802 |
| C1CC2CNC2CC[N]1 | C1CC2CNC2CC[N-]1 | 0.855 |
| C1CC2CCSCC2[N]1 | C1CC2CCSCC2[N-]1 | 0.920 |
| C1CC2CCSCOC23CCC[N]C3C1 | C1CC2CCSCOC23CCC[N-]C3C1 | 1.181 |